Calculated positions (pm) and forces (nN, ±0.014), distorted molecules. Atoms in the order of the SMILES, hydrogens last

**CC(=O)NCC(O)(O)B(O)O**

Energy above the relaxed shape: 147 zJ

atom x y z Fx Fy Fz
C1 -88.2 11.3 325.7 1.756 -2.318 6.316
C2 -44.3 54.9 195.1 -2.605 1.591 0.545
O3 -93.3 156.2 147.3 0.236 1.395 -1.287
N4 39.7 -24.0 135.2 4.312 -4.284 -3.556
C5 98.3 -3.2 1.3 -0.021 5.934 0.097
C6 2.3 -12.2 -116.9 -3.408 -1.540 2.857
O7 -94.3 90.8 -117.4 1.154 -0.904 -3.781
O8 -69.1 -137.0 -84.0 0.582 0.382 -1.096
B9 68.1 -23.6 -260.2 -1.780 2.812 -2.047
O10 169.4 -110.9 -271.8 -0.440 0.203 0.749
O11 19.5 58.5 -367.6 5.032 -5.570 1.394
H12 -36.3 -83.9 363.7 -1.717 1.719 -1.260
H13 -63.0 82.0 407.6 0.376 0.156 -1.307
H14 -194.7 7.2 337.9 -0.857 -0.708 -0.801
H15 61.7 -117.2 173.1 -0.809 1.891 -0.153
H16 135.0 108.5 -5.3 -0.510 -3.304 0.643
H17 181.7 -68.7 -10.7 0.656 -0.684 -0.063
H18 -106.2 131.8 -33.7 0.039 0.669 2.875
H19 -141.2 -146.1 -147.2 0.140 0.108 0.135
H20 206.5 -103.4 -357.6 1.116 -0.315 -2.020
H21 -45.4 113.5 -333.8 -3.255 2.769 1.760

Bond to hydrogen, length, relaxed length, force on H away from its neighbour:
C1–H12 114.9 108.7 -2.617
C1–H13 111.1 108.9 -0.779
C1–H14 107.3 108.7 0.787
N4–H15 103.0 100.2 -1.940
C5–H16 117.8 109.0 -3.329
C5–H17 106.7 108.6 0.940
O7–H18 94.0 97.6 2.848
O8–H19 96.3 96.1 -0.204
O10–H20 93.8 96.1 2.264
O11–H21 91.5 96.4 4.621

**C=C/C=C(\CCO)C(=O)Cl**

Energy above the relaxed shape: 124 zJ

atom x y z Fx Fy Fz
C1 14.6 -314.9 5.3 5.543 3.861 -3.028
C2 30.7 -180.9 -25.8 -3.951 -3.929 1.340
C3 -84.9 -92.5 -3.8 2.801 -2.074 0.987
C4 -77.3 37.2 -24.5 -2.575 5.259 0.422
C5 32.8 121.8 -78.9 2.628 -3.210 -5.147
C6 124.1 180.1 19.7 3.123 0.191 3.635
O7 195.6 77.9 102.1 -4.564 -0.418 0.667
C8 -192.0 128.8 14.5 0.454 -1.377 -1.068
O9 -192.3 245.5 -6.3 -0.070 0.710 0.380
Cl10 -337.3 52.2 82.4 -0.129 -0.143 0.290
H11 103.6 -378.9 -20.1 -2.296 0.429 1.083
H12 -76.3 -346.9 44.3 -1.946 -1.470 0.988
H13 120.0 -142.9 -67.4 1.177 0.474 -0.445
H14 -169.9 -131.3 50.2 -0.231 -0.315 -0.455
H15 99.6 55.5 -144.4 -1.357 0.932 1.334
H16 3.7 198.7 -153.2 -0.768 -0.488 1.233
H17 72.4 246.5 89.2 0.015 0.187 -0.143
H18 207.5 235.9 -27.4 -1.036 -0.474 0.226
H19 122.0 32.2 157.6 3.183 1.854 -2.296

Bond to hydrogen, length, relaxed length, force on H away from its neighbour:
C1–H11 112.5 108.0 -2.304
C1–H12 104.0 108.2 2.525
C2–H13 105.6 108.0 1.341
C3–H14 107.9 108.3 0.068
C5–H15 114.7 108.8 -2.091
C5–H16 110.8 109.0 -0.964
C6–H17 109.1 109.1 0.016
C6–H18 110.8 108.8 -1.114
O7–H19 102.9 95.9 -4.339

**N#CC/C=C/C(=O)Cc1ccco1**

Energy above the relaxed shape: 77 zJ

atom x y z Fx Fy Fz
N1 -301.5 10.1 210.8 -0.035 0.063 -0.004
C2 -248.5 -91.9 199.7 0.051 -0.087 0.006
C3 -179.8 -220.0 183.3 -0.003 0.023 -0.013
C4 -80.3 -220.1 71.0 -0.016 0.018 0.017
C5 -52.6 -116.2 -7.6 0.006 0.033 -0.008
C6 48.9 -129.5 -115.8 0.026 -0.034 -0.059
O7 104.5 -234.5 -139.9 -0.025 0.049 0.030
C8 78.2 -4.3 -197.1 -0.053 -0.024 -0.038
C9 101.4 115.3 -112.5 -0.973 -0.720 -1.220
C10 36.7 233.4 -96.9 -0.831 -0.293 -0.843
C11 108.1 305.7 4.1 -4.883 3.060 -2.302
C12 202.5 224.5 34.5 11.037 -0.612 8.837
O13 208.0 108.6 -27.7 -1.161 -0.982 -1.587
H14 -129.9 -245.0 277.0 -0.005 0.007 0.003
H15 -254.6 -297.6 166.5 -0.017 -0.011 0.006
H16 -27.4 -313.2 54.4 0.012 -0.020 -0.004
H17 -101.5 -20.4 5.5 0.013 -0.024 0.002
H18 -8.4 15.3 -260.8 0.004 -0.007 -0.001
H19 163.7 -26.1 -261.0 -0.036 0.008 0.009
H20 -51.0 265.1 -150.7 -0.010 -0.090 -0.051
H21 86.2 403.7 42.7 0.200 -0.158 0.079
H22 289.8 236.0 113.3 -3.300 -0.195 -2.856

Bond to hydrogen, length, relaxed length, force on H away from its neighbour:
C3–H14 109.1 109.1 -0.001
C3–H15 109.1 109.1 0.019
C4–H16 108.4 108.4 0.024
C5–H17 108.4 108.4 -0.027
C8–H18 109.3 109.3 -0.004
C8–H19 108.9 108.9 -0.035
C10–H20 107.7 107.7 0.007
C11–H21 107.6 107.6 -0.156
C12–H22 118.2 107.4 -4.362

**Cc1ccc(C(C)(C)C)o1**

Energy above the relaxed shape: 36 zJ

atom x y z Fx Fy Fz
C1 -261.9 -236.6 46.2 0.785 -1.512 -0.641
C2 -182.0 -116.4 74.4 1.187 0.660 -0.307
C3 -190.7 -16.8 166.2 0.684 0.402 -0.264
C4 -80.2 73.1 137.5 -0.793 -0.491 0.029
C5 -13.7 25.1 30.3 -1.288 -2.519 0.220
C6 104.5 63.4 -49.3 1.400 -0.147 0.770
C7 66.8 86.0 -193.8 -1.611 0.905 -0.623
C8 212.4 -45.7 -40.4 -0.096 -0.169 -3.664
C9 159.4 190.0 9.4 1.021 2.310 1.073
O10 -72.5 -95.5 -7.4 -0.832 0.773 0.329
H11 -201.7 -329.9 57.3 -0.586 1.113 -0.382
H12 -342.4 -243.4 115.1 -0.999 0.003 1.192
H13 -308.6 -235.0 -52.6 0.554 0.037 -0.034
H14 -264.6 -6.0 245.0 0.344 -0.139 -0.472
H15 -54.5 161.3 190.5 0.088 0.865 0.488
H16 -11.7 166.3 -200.3 1.123 -1.159 -0.032
H17 154.1 118.7 -250.7 -0.138 -0.188 -0.070
H18 25.2 -6.1 -235.9 0.231 0.405 -0.140
H19 300.5 -15.1 -101.4 -0.877 -0.209 0.595
H20 174.8 -139.6 -83.9 0.192 0.475 0.314
H21 245.9 -65.1 56.9 0.486 -0.213 2.410
H22 249.3 228.2 -40.6 -0.400 -0.532 -0.483
H23 86.0 271.1 5.8 0.004 -0.169 -0.055
H24 191.2 181.8 114.3 -0.477 -0.498 -0.251

Bond to hydrogen, length, relaxed length, force on H away from its neighbour:
C1–H11 111.6 109.0 -1.285
C1–H12 106.2 108.7 1.531
C1–H13 109.3 109.1 -0.205
C3–H14 108.6 107.6 -0.591
C4–H15 106.1 107.5 0.985
C7–H16 112.5 109.1 -1.609
C7–H17 109.2 109.0 -0.130
C7–H18 109.5 108.9 -0.375
C8–H19 111.4 109.1 -1.076
C8–H20 110.1 108.8 -0.595
C8–H21 104.7 109.0 2.434
C9–H22 109.7 109.0 -0.293
C9–H23 109.4 108.9 -0.126
C9–H24 109.9 109.1 -0.340